Enthalpies of isomers of C4H9NO2S2, computed (gas phase, 298.15 K, ±0.8 kJ/mol)

| isomer | enthalpy above the lowest of these (kJ/mol) |
| --- | --- |
| CS/C(C[S@](C)=O)=N/O | 0 |
| CS/C(C[S@](C)=O)=N\O | 2 |